Electron affinities of radicals, computed (isolated molecules, 298.15 K, ±0.5 kcal/mol)

radical	anion	electron affinity (kcal/mol)
COCNC(=O)[CH]O	COCNC(=O)[CH-]O	28.5
COCC(N)[CH]C(=O)O	COCC(N)[CH-]C(=O)O	45.1
CC#CC=CC=N[O]	CC#CC=CC=N[O-]	46.6
[O]Cc1cn[nH]c1	[O-]Cc1cn[nH]c1	47.3
O=C(CCCl)[C](O)S	O=C(CCCl)[C-](O)S	48.5
CS(=O)(=O)[C]1CCSC1	CS(=O)(=O)[C-]1CCSC1	51.3
[CH2]S(=O)(=O)C1CCSC1	[CH2-]S(=O)(=O)C1CCSC1	58.0
COCNC(=O)C[O]	COCNC(=O)C[O-]	62.7
[O]CC(=O)NCCl	O=C(C[O-])NCCl	67.1
O=C([CH]CCl)C(O)S	O=C([CH-]CCl)C(O)S	67.7
O=C(CCCl)C(O)[S]	O=C(CCCl)C(O)[S-]	71.9
OCC1=C[N]N=C1	OCc1cn[n-]c1	73.5
COC[N]C(=O)CO	COC[N-]C(=O)CO	75.4
COCC(N)CC([O])=O	COCC(N)CC(=O)[O-]	83.3
O=C(CO)[N]CCl	O=C(CO)[N-]CCl	84.7